# Reaction enthalpies from bond strengths (computed, isolated molecules, 298.15 K, bond dissociation enthalpies in kJ/mol, from a machine-learned potential, ±2 kJ/mol)

NC(=O)C(=O)C(=O)CO + CCl -> CC(=O)C(=O)C(N)=O + OCCl
Broken: C-C in NC(=O)C(=O)C(=O)CO 302.3, C-Cl in CCl 349.7
Formed: C-C in CC(=O)C(=O)C(N)=O 316.8, C-Cl in OCCl 348.1
ΔH = 652.0 - 664.9 = -12.9 kJ/mol